Dissociation curves, calculated (isolated molecules, molecules kept rigid in the shapes that they have in contact, zero with the same shapes far apart, machine-learned potential, ±0.4 kJ/mol):

CC(=O)NCS and CNC, S···N:

distance (Å): energy (kJ/mol)
2.94: -23.0
3.14: -34.3
3.34: -36.9
3.54: -35.2
3.74: -31.6
4.04: -25.2
4.34: -19.0
4.84: -11.1
5.34: -6.1
6.34: -1.6
7.34: -0.2
9.34: 0.3

CS(C)(=O)=O and C=CC=O, S···O:

3.40: -19.0
3.60: -28.8
3.80: -31.1
4.00: -29.7
4.20: -26.7
4.50: -21.7
4.80: -17.1
5.30: -11.5
5.80: -8.0
6.80: -4.2
7.80: -2.5
9.80: -1.1

BrC1CC1 and OC=O, Br···H:

2.06: -8.6
2.26: -22.5
2.46: -25.5
2.66: -23.9
2.86: -20.8
3.16: -15.8
3.46: -11.7
3.96: -7.1
4.46: -4.6
5.46: -2.1
6.46: -1.1
8.46: -0.4

CC/C=C/Br and CS, C···S:

3.19: -8.9
3.39: -14.0
3.59: -15.1
3.79: -14.4
3.99: -12.9
4.29: -10.3
4.59: -8.0
5.09: -5.1
5.59: -3.3
6.59: -1.5
7.59: -0.8
9.59: -0.3